Geometry and vibrations, calculated (isolated molecules, Å, at the energy minimum)

COC(CC#N)(CCC(C)=O)OC, C9H15NO3

28
COC(CC#N)(CCC(C)=O)OC C9H15NO3
O -0.592 -0.744 -1.443
H -1.033 3.261 2.771
C -0.030 0.080 -2.456
H -0.668 -0.033 -3.326
C -0.649 -1.825 0.581
C 1.323 -2.849 -1.267
H -0.984 0.885 1.695
O 1.439 -1.571 -0.661
H -2.138 3.340 1.410
H 0.563 -2.850 -2.048
H 2.293 -3.064 -1.705
H 1.267 0.102 1.218
H 1.294 0.902 -0.330
H -0.871 4.585 1.598
H 0.984 -0.236 -2.700
H -0.940 -2.720 0.034
N 0.558 -2.492 2.803
C -0.521 1.227 0.767
C 0.023 -2.205 1.819
O 0.849 3.154 0.421
H -1.310 1.194 0.007
C -0.150 2.690 0.923
C -1.111 3.534 1.718
C 0.651 0.354 0.355
H -1.561 -1.282 0.818
H -0.014 1.129 -2.156
H 1.095 -3.620 -0.528
C 0.233 -0.945 -0.317

Frequencies (harmonic, cm-1): 19, 32, 59, 92, 111, 121, 129, 139, 147, 175, 230, 242, 261, 309, 340, 361, 380, 386, 447, 459, 492, 572, 630, 639, 752, 792, 845, 871, 924, 955, 979, 1004, 1033, 1091, 1107, 1124, 1155, 1171, 1185, 1188, 1195, 1222, 1228, 1248, 1293, 1303, 1346, 1357, 1395, 1416, 1466, 1472, 1474, 1475, 1482, 1487, 1498, 1510, 1515, 1522, 1528, 1779, 2301, 3020, 3027, 3032, 3042, 3070, 3082, 3089, 3099, 3106, 3112, 3133, 3136, 3151, 3152, 3164
Zero-point energy: 147.1 kcal/mol
Entropy at 298.15 K (vibrations below 60 cm^-1 counted as 60): 519.3 J/(mol K)
Rotational constants (GHz): 1.073, 0.514, 0.404

CO[C@H]1CC[C@H](CC[C@]2(N)SCC[C@@H]3CCO[C@H]32)C[C@@H]2CCC[C@@H]21, C20H35NO2S

59
CO[C@H]1CC[C@H](CC[C@]2(N)SCC[C@@H]3CCO[C@H]32)C[C@@H]2CCC[C@@H]21 C20H35NO2S
H -4.563 -1.300 -3.190
H 3.767 3.837 0.338
H 0.256 1.133 -1.559
H -2.002 0.438 1.395
H -5.447 -2.834 -3.227
C 4.149 2.814 0.400
H 5.377 1.515 -0.801
O 2.388 2.173 1.765
C -3.330 -1.892 -0.907
H -0.674 2.261 0.480
H -2.838 -4.608 2.292
H 5.286 1.648 1.812
C 2.936 1.900 0.475
O -4.477 -2.505 -1.491
N 1.473 3.503 -0.609
C -2.294 0.450 -0.711
C 3.472 2.510 2.648
C -1.845 -2.203 1.234
H 5.899 3.202 -0.790
H 3.544 1.752 3.429
C -3.564 -0.393 -0.729
C -1.395 0.240 0.503
H 3.898 3.859 -2.105
H 3.236 3.468 3.112
H 0.268 1.185 1.492
H -2.476 -2.050 -1.583
C -3.091 -2.633 0.395
C 5.023 2.549 -0.807
H 0.743 3.643 -1.297
C -2.176 -4.609 1.423
C 0.768 1.077 -0.594
H 0.014 -1.187 1.258
H 1.221 0.084 -0.537
C -4.535 -2.351 -2.888
C 1.904 2.115 -0.627
H -2.205 -1.765 2.169
H -0.536 -1.556 -0.358
H -0.640 -3.491 2.544
H -1.729 0.242 -1.625
C -0.245 1.256 0.534
C 4.736 2.590 1.786
H 4.799 2.608 -2.971
H 5.405 3.387 2.107
H -1.756 -5.609 1.324
H 3.259 0.851 0.422
H -4.191 -0.050 -1.553
H -3.898 -4.639 0.044
H -0.332 -3.690 0.823
H -3.675 -2.827 -3.370
C -1.119 -3.522 1.565
H -3.985 -2.465 1.003
C -2.940 -4.147 0.188
C -0.876 -1.196 0.619
H -2.336 -4.333 -0.705
H -4.141 -0.233 0.186
S 2.760 1.758 -2.209
H -2.575 1.507 -0.755
H 1.088 3.713 0.305
C 4.219 2.818 -2.073

Frequencies (harmonic, cm-1): 6, 20, 30, 51, 71, 80, 93, 102, 127, 146, 156, 165, 167, 185, 220, 231, 245, 252, 259, 293, 297, 302, 316, 327, 350, 360, 368, 400, 410, 434, 447, 461, 464, 476, 537, 554, 567, 580, 616, 672, 676, 698, 763, 785, 792, 824, 838, 847, 852, 871, 874, 883, 886, 929, 937, 947, 949, 949, 960, 976, 984, 1006, 1011, 1018, 1023, 1032, 1036, 1058, 1077, 1079, 1085, 1096, 1103, 1109, 1115, 1131, 1142, 1149, 1159, 1160, 1176, 1186, 1190, 1196, 1201, 1208, 1217, 1221, 1231, 1243, 1248, 1254, 1258, 1279, 1289, 1297, 1304, 1309, 1312, 1315, 1322, 1328, 1337, 1341, 1348, 1348, 1350, 1352, 1360, 1362, 1373, 1383, 1384, 1397, 1402, 1407, 1415, 1418, 1419, 1426, 1469, 1479, 1483, 1487, 1487, 1489, 1491, 1495, 1497, 1503, 1507, 1508, 1513, 1517, 1536, 1628, 2956, 2980, 2989, 2994, 3001, 3010, 3012, 3019, 3021, 3022, 3024, 3026, 3028, 3033, 3037, 3040, 3046, 3046, 3048, 3052, 3056, 3058, 3071, 3075, 3079, 3088, 3090, 3099, 3102, 3114, 3116, 3122, 3133, 3481, 3576
Zero-point energy: 335.6 kcal/mol
Entropy at 298.15 K (vibrations below 60 cm^-1 counted as 60): 676.6 J/(mol K)
Rotational constants (GHz): 0.415, 0.094, 0.086

C[S@](=O)C(=O)CCC(=O)C1CCC1, C9H14O3S

27
C[S@](=O)C(=O)CCC(=O)C1CCC1 C9H14O3S
H 2.695 -0.379 0.631
H -0.395 2.698 -0.722
H 0.736 -2.053 2.222
C 2.283 -0.508 -0.369
H 3.137 -0.637 -1.038
C -0.839 1.778 -0.337
O 3.379 -2.604 1.372
O 0.517 -2.010 -1.049
C 0.232 0.843 0.135
O 0.145 0.221 1.174
H -2.177 1.211 1.266
C -2.055 2.038 0.569
C 1.499 -1.789 -0.394
C 1.412 0.655 -0.797
C -1.810 1.165 -1.392
C -2.965 1.893 -0.670
H -0.112 -3.296 1.243
H 1.028 0.516 -1.809
H -1.873 0.084 -1.270
H -3.899 1.351 -0.550
S 2.189 -3.141 0.670
H -1.627 1.399 -2.438
H -2.080 2.977 1.115
H -3.169 2.858 -1.130
C 0.789 -3.055 1.802
H 0.974 -3.798 2.574
H 1.986 1.585 -0.804

Frequencies (harmonic, cm-1): 24, 31, 40, 68, 103, 118, 136, 190, 205, 229, 236, 260, 319, 324, 352, 396, 463, 513, 546, 588, 669, 683, 725, 756, 785, 873, 913, 929, 942, 958, 960, 970, 981, 995, 1009, 1039, 1069, 1104, 1125, 1156, 1195, 1213, 1233, 1245, 1254, 1264, 1281, 1282, 1329, 1358, 1383, 1414, 1447, 1456, 1458, 1470, 1486, 1493, 1518, 1760, 1781, 3047, 3049, 3057, 3064, 3068, 3071, 3080, 3092, 3116, 3123, 3133, 3145, 3162, 3165
Zero-point energy: 137.9 kcal/mol
Entropy at 298.15 K (vibrations below 60 cm^-1 counted as 60): 505.4 J/(mol K)
Rotational constants (GHz): 1.603, 0.344, 0.334

COC(=O)[C@H]1CN[C@H]2CC[C@H](C)CS[C@@]2([C@H](CC=O)CC(=O)O)C1, C17H27NO5S

51
COC(=O)[C@H]1CN[C@H]2CC[C@H](C)CS[C@@]2([C@H](CC=O)CC(=O)O)C1 C17H27NO5S
H -1.966 2.244 -0.495
H 1.497 -0.814 -0.171
O 0.359 0.750 4.443
H -3.230 -2.497 -1.841
H 1.888 1.549 0.305
C -0.926 2.553 -0.575
H -1.011 0.200 2.289
C 2.668 0.289 5.586
H 2.520 1.347 5.789
O 1.976 0.580 -2.718
C -2.525 -0.498 -1.607
N 0.356 -2.076 0.974
C -0.765 3.469 -1.751
H -0.648 3.107 0.319
H -0.140 1.619 1.800
C 2.353 1.154 -1.725
C -2.280 -1.877 -3.652
C 1.052 -1.623 2.172
H -2.280 -2.882 -4.074
H 2.074 -2.005 2.175
H -1.380 -3.026 -0.545
H -0.943 -3.527 -2.149
H -3.129 -1.334 -4.066
C -0.381 0.152 0.195
H 3.690 -0.003 5.796
C -0.163 0.535 1.688
C 0.161 -1.823 -1.459
H 1.970 -0.289 6.186
H 1.992 0.276 1.793
C 0.446 -1.121 -0.125
O -1.540 3.090 -2.790
H -0.173 0.961 -1.785
H -3.560 -0.181 -1.742
H -1.369 -1.373 -3.982
H -0.625 -2.209 1.188
C 1.092 -0.080 2.295
H 0.213 -1.101 -2.275
H 0.545 -2.049 3.039
S -2.177 -0.241 0.148
H 1.540 2.825 -0.813
C 1.231 0.297 3.745
H -1.920 0.202 -2.184
C -0.025 1.318 -0.765
H 3.433 1.315 -1.553
C 1.449 1.740 -0.675
O -0.013 4.408 -1.818
H -1.333 3.692 -3.517
O 2.468 0.019 4.193
H 1.004 -2.498 -1.607
C -2.344 -1.924 -2.128
C -1.131 -2.644 -1.534

Frequencies (harmonic, cm-1): 25, 27, 36, 40, 46, 57, 73, 83, 99, 107, 126, 146, 158, 163, 167, 194, 212, 218, 222, 242, 258, 269, 274, 292, 305, 326, 352, 357, 376, 383, 420, 432, 451, 476, 520, 530, 573, 596, 617, 634, 651, 678, 724, 736, 742, 770, 773, 793, 813, 839, 855, 861, 876, 908, 912, 916, 936, 951, 970, 982, 998, 1010, 1017, 1036, 1053, 1062, 1073, 1095, 1103, 1123, 1134, 1147, 1164, 1180, 1186, 1186, 1191, 1213, 1216, 1221, 1230, 1245, 1256, 1260, 1279, 1288, 1293, 1315, 1326, 1338, 1339, 1344, 1360, 1366, 1379, 1382, 1384, 1391, 1392, 1404, 1411, 1414, 1418, 1420, 1463, 1467, 1479, 1483, 1489, 1493, 1497, 1499, 1505, 1506, 1507, 1509, 1522, 1778, 1791, 1805, 2932, 3008, 3018, 3025, 3027, 3041, 3043, 3046, 3054, 3059, 3066, 3072, 3074, 3083, 3091, 3094, 3097, 3098, 3099, 3103, 3105, 3111, 3144, 3148, 3181, 3504, 3767
Zero-point energy: 273.2 kcal/mol
Entropy at 298.15 K (vibrations below 60 cm^-1 counted as 60): 706.1 J/(mol K)
Rotational constants (GHz): 0.287, 0.163, 0.133

COC(=O)[C@H]1CN[C@H]2CC[C@@H](C)CS[C@@]2([C@@H](CC=O)CC(=O)O)C1, C17H27NO5S

51
COC(=O)[C@H]1CN[C@H]2CC[C@@H](C)CS[C@@]2([C@@H](CC=O)CC(=O)O)C1 C17H27NO5S
H 0.304 0.376 2.060
C -3.077 1.373 -1.771
H -0.360 -0.302 -2.138
H 1.763 -1.514 1.174
H 2.047 -0.271 -0.637
C 1.326 2.930 -1.751
H -1.061 1.899 -2.397
C 1.520 0.672 -0.474
C 2.256 1.370 0.674
C -4.052 1.638 -0.630
H 1.669 3.504 -0.875
O 0.787 3.500 -2.673
H 2.050 -4.782 4.051
H -5.025 1.200 -0.855
H -3.511 1.802 -2.680
H 2.259 0.737 1.563
C 0.046 0.331 -0.108
C 0.131 -2.573 0.260
H 5.118 2.765 0.768
S -0.922 1.880 0.016
H 1.104 1.010 -2.601
C -1.752 2.110 -1.583
H -0.898 -2.829 0.525
H -4.189 2.708 -0.476
C -0.551 -0.675 -1.132
C -0.050 -0.309 1.289
H -2.425 -0.650 0.001
C 1.286 -4.015 4.084
H -1.097 -0.490 1.526
H -3.885 -0.573 -2.101
N 0.125 -1.976 -1.065
H -3.694 1.216 0.308
O 1.409 -3.298 2.849
H 2.719 1.414 -2.075
H -1.921 3.188 -1.605
C 3.709 1.608 0.370
C -2.893 -0.120 -2.037
H 0.297 -4.458 4.166
C 0.530 -2.292 2.697
H -2.428 -0.257 -3.018
H -2.245 -1.952 -1.159
O 4.175 2.718 0.973
H 1.779 2.305 0.961
H 1.072 -1.900 -1.411
O -0.290 -1.997 3.528
O 4.409 0.892 -0.301
C 0.692 -1.639 1.349
C -2.071 -0.888 -1.002
H 1.447 -3.346 4.925
H 0.702 -3.499 0.224
C 1.665 1.462 -1.784

Frequencies (harmonic, cm-1): 18, 26, 35, 44, 45, 74, 99, 105, 119, 138, 149, 152, 156, 177, 196, 201, 211, 225, 240, 251, 260, 280, 295, 302, 330, 341, 362, 382, 394, 397, 419, 448, 474, 501, 506, 532, 562, 576, 612, 619, 656, 685, 695, 705, 727, 748, 772, 793, 799, 832, 848, 880, 892, 905, 915, 934, 941, 948, 967, 981, 997, 1005, 1014, 1033, 1043, 1066, 1076, 1096, 1110, 1117, 1133, 1138, 1150, 1163, 1184, 1185, 1189, 1206, 1212, 1221, 1225, 1232, 1250, 1256, 1276, 1284, 1297, 1310, 1314, 1329, 1332, 1347, 1355, 1368, 1375, 1376, 1378, 1384, 1398, 1405, 1414, 1417, 1423, 1436, 1451, 1476, 1479, 1480, 1486, 1489, 1496, 1497, 1498, 1504, 1509, 1512, 1514, 1759, 1791, 1809, 2959, 3006, 3022, 3031, 3032, 3036, 3045, 3051, 3054, 3058, 3062, 3064, 3066, 3072, 3073, 3099, 3107, 3110, 3110, 3113, 3120, 3122, 3123, 3148, 3181, 3533, 3761
Zero-point energy: 273.5 kcal/mol
Entropy at 298.15 K (vibrations below 60 cm^-1 counted as 60): 688.8 J/(mol K)
Rotational constants (GHz): 0.248, 0.190, 0.127